**Conformers of Cl[C@H]1CN(Br)CCO1, computed (isolated molecules, atoms numbered as in the SMILES, hydrogens last, from a machine-learned potential, ±0.4 kJ/mol)**

conformer	shape	ΔE (kJ/mol)
1	Cl1 on C2 equatorial; Br5 on N4 equatorial	0.00
2	Cl1 on C2 axial; Br5 on N4 axial	6.14